Reaction energies, calculated (gas phase, 298.15 K, from a machine-learned potential, ±4 kJ/mol)

reaction,ΔH (kJ/mol),Gibbs energy of reaction (kJ/mol)
C=CC1CCC=C1c1ccc(C(F)(F)F)cc1 + ClCl (chlorine) ⇌ C=CC1CC(Cl)C=C1c1ccc(C(F)(F)F)cc1 + Cl (hydrogen chloride),-130.0,-128.5
C=CC1CCC=C1c1ccc(C(F)(F)F)cc1 + Br (hydrogen bromide) ⇌ C=CC1CCCC1(Br)c1ccc(C(F)(F)F)cc1,-49.4,-2.1
C=CC1CCC=C1c1ccc(C(F)(F)F)cc1 + C (methane) ⇌ C=C (ethylene) + CC1CCC=C1c1ccc(C(F)(F)F)cc1,22.8,17.6
C=CC1CCC=C1c1ccc(C(F)(F)F)cc1 + ClCl (chlorine) ⇌ C=CC1CCC=C1c1ccc(C(F)(F)F)cc1Cl + Cl (hydrogen chloride),-114.6,-112.1
C=CC1CCC=C1c1ccc(C(F)(F)F)cc1 + ClCl (chlorine) ⇌ C=CC1CCC=C1c1ccc(C(F)(F)F)c(Cl)c1 + Cl (hydrogen chloride),-110.8,-108.4
C=CC1CCC=C1c1ccc(C(F)(F)F)cc1 + ClCl (chlorine) ⇌ C=CC1(Cl)CCC=C1c1ccc(C(F)(F)F)cc1 + Cl (hydrogen chloride),-131.6,-128.2
C=CC1CCC=C1c1ccc(C(F)(F)F)cc1 + O (water) ⇌ CC(O)C1CCC=C1c1ccc(C(F)(F)F)cc1,-53.7,-6.4
C=CC1CCC=C1c1ccc(C(F)(F)F)cc1 + BrBr (bromine) ⇌ C=CC1CCC(Br)C1(Br)c1ccc(C(F)(F)F)cc1,-99.5,-49.0